Bond dissociation enthalpy by substituent (computed, isolated molecules, 298.15 K, ±0.7 kcal/mol):

| substituent | molecule | product | bond dissociation enthalpy (kcal/mol) |
| --- | --- | --- | --- |
| vinyl | C=CC(NC(=O)c1ccccc1)C(C)(C)C | C=CC(NC(=O)c1[c]cccc1)C(C)(C)C + [H] | 110.5 |
| methoxy | COC(NC(=O)c1ccccc1)C(C)(C)C | COC(NC(=O)c1[c]cccc1)C(C)(C)C + [H] | 110.7 |
| cyano | CC(C)(C)C(C#N)NC(=O)c1ccccc1 | CC(C)(C)C(C#N)NC(=O)c1[c]cccc1 + [H] | 110.7 |
| cyclopropyl | CC(C)(C)C(NC(=O)c1ccccc1)C1CC1 | CC(C)(C)C(NC(=O)c1[c]cccc1)C1CC1 + [H] | 110.7 |
| methylthio | CSC(NC(=O)c1ccccc1)C(C)(C)C | CSC(NC(=O)c1[c]cccc1)C(C)(C)C + [H] | 110.7 |
| trifluoromethyl | CC(C)(C)C(NC(=O)c1ccccc1)C(F)(F)F | CC(C)(C)C(NC(=O)c1[c]cccc1)C(F)(F)F + [H] | 110.8 |
| carboxy | CC(C)(C)C(NC(=O)c1ccccc1)C(=O)O | CC(C)(C)C(NC(=O)c1[c]cccc1)C(=O)O + [H] | 111.0 |
| hydroxy | CC(C)(C)C(O)NC(=O)c1ccccc1 | CC(C)(C)C(O)NC(=O)c1[c]cccc1 + [H] | 111.1 |